**Geometry and vibrations, calculated (isolated molecules, Å, at the energy minimum)**

Cc1cc(O[C@@H]2CC[C@@H](NN)CC2)c(O)c(Cl)c1C, C14H21ClN2O2

40
Cc1cc(O[C@@H]2CC[C@@H](NN)CC2)c(O)c(Cl)c1C
C 2.7500 -2.3544 -2.1551
C 1.3256 -1.9023 -2.3456
C 0.8088 -0.9317 -1.4807
C -0.4951 -0.4860 -1.6109
O -1.1115 0.4724 -0.8543
C -0.4471 0.9607 0.3131
C -0.4900 -0.0628 1.4369
C 0.1300 0.5128 2.7066
C -0.5640 1.8021 3.1214
N 0.1100 2.3379 4.2976
N -0.6524 3.4036 4.8685
C -0.5246 2.8122 1.9844
C -1.1520 2.2393 0.7182
C -1.3148 -1.0104 -2.6148
O -2.5907 -0.5787 -2.7495
C -0.7953 -1.9728 -3.4658
Cl -1.8385 -2.6056 -4.6903
C 0.5224 -2.4351 -3.3573
C 1.0237 -3.4800 -4.3123
H 2.8105 -3.4279 -1.9768
H 3.1954 -1.8488 -1.3006
H 3.3628 -2.1327 -3.0291
H 1.4470 -0.5344 -0.7051
H 0.5906 1.1980 0.0564
H 0.0214 -0.9785 1.1412
H -1.5378 -0.3196 1.6127
H 1.1896 0.7302 2.5442
H 0.0741 -0.2241 3.5113
H -1.6195 1.5738 3.3424
H 0.2295 1.5893 4.9716
H -1.3300 3.0537 5.5375
H -0.0132 4.0109 5.3599
H -1.0350 3.7234 2.2898
H 0.5222 3.0719 1.8027
H -1.0995 2.9572 -0.1000
H -2.2081 2.0126 0.8871
H -2.7273 0.0834 -2.0617
H 0.8484 -3.1767 -5.3436
H 0.4978 -4.4245 -4.1667
H 2.0865 -3.6582 -4.1831

Harmonic vibrations (cm^-1): 16, 41, 52, 78, 97, 118, 122, 135, 167, 172, 192, 227, 231, 239, 250, 273, 299, 308, 321, 342, 376, 393, 430, 435, 452, 476, 481, 489, 525, 544, 559, 611, 632, 652, 722, 744, 801, 814, 816, 853, 861, 896, 905, 920, 957, 976, 1011, 1028, 1040, 1044, 1056, 1065, 1067, 1079, 1089, 1130, 1137, 1162, 1176, 1204, 1236, 1239, 1253, 1263, 1278, 1285, 1312, 1328, 1332, 1342, 1348, 1351, 1385, 1391, 1402, 1412, 1418, 1420, 1423, 1470, 1486, 1490, 1493, 1496, 1504, 1505, 1508, 1514, 1518, 1538, 1633, 1663, 1672, 2931, 3017, 3023, 3032, 3036, 3037, 3041, 3045, 3070, 3096, 3099, 3099, 3105, 3115, 3122, 3154, 3200, 3454, 3471, 3584, 3773
Zero-point energy: 9.280 eV
Entropy at 298.15 K (vibrations below 60 cm^-1 counted as 60): 592.6 J/(mol K)
Rotational constants (GHz): 0.821, 0.136, 0.121

Cc1cc(O[C@H]2CO[C@H]2CO)cc(OC(F)(F)F)c1, C12H13F3O4

32
Cc1cc(O[C@H]2CO[C@H]2CO)cc(OC(F)(F)F)c1
C -3.1170 0.0645 1.4881
C -2.0282 -0.5565 0.6594
C -0.6961 -0.1866 0.8781
C 0.3214 -0.7505 0.1183
O 1.6419 -0.4459 0.2640
C 1.9906 0.3863 1.3429
C 3.4794 0.7007 1.3934
O 3.2019 2.1144 1.5301
C 1.8049 1.9072 1.1897
C 1.5369 2.4209 -0.2047
O 1.8192 3.8044 -0.2603
C 0.0295 -1.6833 -0.8775
C -1.2894 -2.0250 -1.0782
O -1.5867 -3.0074 -2.0309
C -1.8563 -2.5618 -3.2732
F -2.9150 -1.7514 -3.3066
F -0.8359 -1.8905 -3.8075
F -2.1094 -3.6126 -4.0304
C -2.3260 -1.4872 -0.3260
H -3.1636 1.1404 1.3201
H -4.0870 -0.3592 1.2396
H -2.9358 -0.0959 2.5503
H -0.4764 0.5456 1.6422
H 1.5891 -0.0087 2.2760
H 4.0444 0.3154 2.2384
H 3.9861 0.4718 0.4557
H 1.1577 2.4013 1.9150
H 2.1386 1.8630 -0.9275
H 0.4868 2.2944 -0.4641
H 2.7169 3.9127 0.0678
H 0.8202 -2.1231 -1.4654
H -3.3426 -1.7975 -0.5167

Harmonic vibrations (cm^-1): 16, 21, 25, 43, 55, 84, 88, 110, 140, 161, 207, 227, 247, 259, 282, 301, 337, 368, 429, 438, 490, 511, 521, 528, 556, 588, 606, 624, 646, 679, 692, 740, 757, 851, 852, 873, 877, 902, 911, 943, 986, 1008, 1013, 1019, 1045, 1061, 1065, 1091, 1110, 1138, 1148, 1171, 1181, 1208, 1213, 1223, 1261, 1273, 1275, 1298, 1305, 1326, 1332, 1344, 1369, 1397, 1407, 1420, 1442, 1469, 1495, 1508, 1508, 1515, 1525, 1653, 1657, 3030, 3043, 3060, 3068, 3078, 3108, 3109, 3131, 3136, 3196, 3211, 3227, 3805
Zero-point energy: 6.611 eV
Entropy at 298.15 K (vibrations below 60 cm^-1 counted as 60): 577.5 J/(mol K)
Rotational constants (GHz): 0.649, 0.176, 0.163

Cc1cc(OCC(C)(C)C)cc(S(C)(=O)=O)n1, C12H19NO3S

36
Cc1cc(OCC(C)(C)C)cc(S(C)(=O)=O)n1
C -3.0065 3.2446 0.3757
C -2.0895 2.1688 -0.1184
C -1.1808 1.5440 0.7218
C -0.3444 0.5443 0.2209
O 0.5088 -0.0201 1.0904
C 1.3905 -1.0252 0.5877
C 2.2811 -1.5120 1.7194
C 3.1091 -0.3533 2.2679
C 3.2051 -2.5767 1.1334
C 1.4280 -2.1212 2.8286
C -0.4513 0.1967 -1.1238
C -1.3863 0.9035 -1.8650
S -1.4966 0.5587 -3.6143
C -3.2348 0.4839 -3.8926
O -0.9735 1.6830 -4.3298
O -0.9333 -0.7454 -3.8228
N -2.1932 1.8533 -1.4215
H -4.0414 2.9681 0.1821
H -2.8098 4.1712 -0.1611
H -2.8791 3.4184 1.4412
H -1.1091 1.8164 1.7647
H 0.8012 -1.8549 0.1862
H 1.9968 -0.6013 -0.2182
H 3.7228 0.0923 1.4835
H 3.7739 -0.7082 3.0558
H 2.4688 0.4229 2.6836
H 2.6359 -3.4122 0.7235
H 3.8290 -2.1648 0.3390
H 3.8635 -2.9676 1.9089
H 0.7514 -1.3813 3.2529
H 0.8322 -2.9528 2.4493
H 2.0660 -2.5000 3.6271
H 0.1342 -0.5738 -1.5980
H -3.6508 -0.3316 -3.3084
H -3.3498 0.2946 -4.9575
H -3.6682 1.4379 -3.6120

Harmonic vibrations (cm^-1): 26, 34, 43, 67, 75, 105, 138, 140, 190, 198, 208, 217, 240, 246, 265, 268, 278, 296, 302, 339, 349, 368, 419, 421, 455, 486, 535, 541, 570, 583, 634, 638, 739, 774, 784, 875, 883, 903, 949, 952, 957, 963, 968, 971, 981, 985, 1004, 1026, 1059, 1065, 1088, 1091, 1150, 1191, 1220, 1239, 1260, 1285, 1308, 1332, 1345, 1355, 1372, 1403, 1404, 1410, 1417, 1435, 1453, 1458, 1466, 1477, 1486, 1486, 1492, 1495, 1502, 1510, 1514, 1521, 1529, 1602, 1648, 3009, 3028, 3031, 3035, 3052, 3063, 3065, 3102, 3106, 3106, 3113, 3122, 3125, 3126, 3144, 3170, 3189, 3206, 3242
Zero-point energy: 8.152 eV
Entropy at 298.15 K (vibrations below 60 cm^-1 counted as 60): 582.7 J/(mol K)
Rotational constants (GHz): 0.671, 0.218, 0.177